# Conformers of CC(=O)O[C@@H]1C=C(CC(=O)O)C1, computed (isolated molecules, atoms numbered as in the SMILES, hydrogens last, ±0.1 kcal/mol)

conformer  shape                                                                                          energy above the lowest (kcal/mol)
1          C1-C2-O4-C5 -180°; C2-O4-C5-C6 174°; C6-C7-C8-C9 -126°; C7-C8-C9-O10 -2°; C8-C9-O11-H20 180°   0.00
2          C1-C2-O4-C5 180°; C2-O4-C5-C6 175°; C6-C7-C8-C9 120°; C7-C8-C9-O10 -2°; C8-C9-O11-H20 180°     0.00
3          C1-C2-O4-C5 -180°; C2-O4-C5-C6 174°; C6-C7-C8-C9 -114°; C7-C8-C9-O10 120°; C8-C9-O11-H20 180°  0.40
4          C1-C2-O4-C5 179°; C2-O4-C5-C6 -75°; C6-C7-C8-C9 110°; C7-C8-C9-O10 -117°; C8-C9-O11-H20 -179°  0.42
5          C1-C2-O4-C5 179°; C2-O4-C5-C6 174°; C6-C7-C8-C9 112°; C7-C8-C9-O10 -115°; C8-C9-O11-H20 -179°  0.46